Reaction enthalpies from bond strengths (calculated, gas phase, 298.15 K, bond dissociation enthalpies in kJ/mol, ±3 kJ/mol)

COC(S)(Cc1ccc(F)cc1)OC + ClCl (chlorine) → COC(S)(OC)C(Cl)c1ccc(F)cc1 + Cl (hydrogen chloride); broken C-H in COC(S)(Cc1ccc(F)cc1)OC 370.9, Cl-Cl in ClCl (chlorine) 242.0; formed C-Cl in COC(S)(OC)C(Cl)c1ccc(F)cc1 292.8, H-Cl in Cl (hydrogen chloride) 431.1; ΔH 612.9 - 723.9 = -111.0 kJ/mol

CSC(N)=Cc1nnn(C(F)(F)F)n1 + ClCl (chlorine) → NC(=Cc1nnn(C(F)(F)F)n1)SCCl + Cl (hydrogen chloride); broken C-H in CSC(N)=Cc1nnn(C(F)(F)F)n1 392.1, Cl-Cl in ClCl (chlorine) 242.0; formed C-Cl in NC(=Cc1nnn(C(F)(F)F)n1)SCCl 291.9, H-Cl in Cl (hydrogen chloride) 431.1; ΔH 634.1 - 723.0 = -88.9 kJ/mol

OCCn1cnnc1O + ClCl (chlorine) → OCCn1c(O)nnc1Cl + Cl (hydrogen chloride); broken C-H in OCCn1cnnc1O 496.1, Cl-Cl in ClCl (chlorine) 242.0; formed C-Cl in OCCn1c(O)nnc1Cl 415.4, H-Cl in Cl (hydrogen chloride) 431.1; ΔH 738.1 - 846.5 = -108.4 kJ/mol